Calculated reaction enthalpies from bond strengths (gas phase, 298.15 K, bond dissociation enthalpies in kJ/mol, from a machine-learned potential, ±3 kJ/mol):

C#Cc1cccc(C(=O)CCc2ccccc2)c1 + OO → OCCc1ccccc1 + C#Cc1cccc(C(=O)O)c1; broken C-C in C#Cc1cccc(C(=O)CCc2ccccc2)c1 358.1, O-O in OO 209.5; formed C-O in OCCc1ccccc1 400.5, C-O in C#Cc1cccc(C(=O)O)c1 459.2; ΔH 567.6 - 859.7 = -292.1 kJ/mol